## Calculated bonds broken and formed (gas phase, 298.15 K, bond dissociation enthalpies in kJ/mol, from a machine-learned potential, ±2 kJ/mol)

CC(C)c1cc([N+](=O)[O-])n[nH]1 + O (water) → CC(C)O (2-propanol) + O=[N+]([O-])c1cc[nH]n1: ΔH 55.6 kJ/mol
  broken: C-C in CC(C)c1cc([N+](=O)[O-])n[nH]1 461.1, O-H in O (water) 496.4
  formed: C-O in CC(C)O (2-propanol) 398.9, C-H in O=[N+]([O-])c1cc[nH]n1 503.0

O=C(OCC1CC1)C(O)Br + ClCl (chlorine) → O=C(OCC1(Cl)CC1)C(O)Br + Cl (hydrogen chloride): ΔH -119.0 kJ/mol
  broken: C-H in O=C(OCC1CC1)C(O)Br 451.0, Cl-Cl in ClCl (chlorine) 242.0
  formed: C-Cl in O=C(OCC1(Cl)CC1)C(O)Br 380.9, H-Cl in Cl (hydrogen chloride) 431.1